Tautomers (computed, gas phase, 298.15 K, from a machine-learned potential, ±0.4 kcal/mol)

{"tautomer_a": "CC(=O)C1NC1C=O", "tautomer_b": "CC(O)=C1NC1C=O", "delta_h_a_to_b_kcal_per_mol": 23.4, "delta_g_a_to_b_kcal_per_mol": 23.4}
{"tautomer_a": "CC(=O)C1NC1C=O", "tautomer_b": "CC(=O)C1NC1=CO", "delta_h_a_to_b_kcal_per_mol": 20.7, "delta_g_a_to_b_kcal_per_mol": 20.4}
{"tautomer_a": "CC(=O)C1NC1C=O", "tautomer_b": "C=C(O)C1NC1C=O", "delta_h_a_to_b_kcal_per_mol": 9.5, "delta_g_a_to_b_kcal_per_mol": 10.7}
{"tautomer_a": "CC(=O)C1NC1C=O", "tautomer_b": "C=C(O)C1NC1=CO", "delta_h_a_to_b_kcal_per_mol": 31.5, "delta_g_a_to_b_kcal_per_mol": 32.0}
{"tautomer_a": "NC(=O)C1=CCCC1C(F)F", "tautomer_b": "N=C(O)C1=CCCC1C(F)F", "delta_h_a_to_b_kcal_per_mol": 11.7, "delta_g_a_to_b_kcal_per_mol": 12.3}